Electron affinities of radicals, computed (isolated molecules, 298.15 K, ±2 kJ/mol)

radical,anion,electron affinity (kJ/mol)
C1CC2C[N]CC2C1,C1CC2C[N-]CC2C1,78.6
[S]N1CCOC(Cl)C1,[S-]N1CCOC(Cl)C1,164.9
C[N]c1ccc(Cl)cc1,C[N-]c1ccc(Cl)cc1,177.0
C#C[CH]C(=O)OCC1CC1,C#C[CH-]C(=O)OCC1CC1,199.7
[CH2]S(=O)(=O)C=CCC(=O)OC,[CH2-]S(=O)(=O)C=CCC(=O)OC,231.0
[CH2]S(=O)(=O)c1cc2cccc(OC)c2[nH]1,[CH2-]S(=O)(=O)c1cc2cccc(OC)c2[nH]1,242.7
COC(=O)[CH]C=CS(C)(=O)=O,COC(=O)[CH-]C=CS(C)(=O)=O,266.3
[C]#CCC(=O)OCC1CC1,[C-]#CCC(=O)OCC1CC1,308.3
COc1cccc2c1[N]C(S(C)(=O)=O)=C2,COc1cccc2cc(S(C)(=O)=O)[n-]c12,312.6
[C]#Cc1ccc(C(C)C)nn1,[C-]#Cc1ccc(C(C)C)nn1,344.3